Geometry and vibrations (calculated, gas phase, Å, at the energy minimum)

C#CC[C@H](O)[C@@H](O)F, C5H7FO2:

15
C5H7FO2
H 1.157 -0.660 -0.853
H -2.986 -2.011 -1.608
H -0.646 1.093 -1.180
H 0.210 -1.799 1.155
F 1.229 1.805 -1.255
C -0.286 -0.931 0.722
O -0.167 2.055 0.506
H 0.501 1.965 1.196
C 0.762 -0.100 -0.003
O 1.783 0.182 0.941
C -1.354 -1.361 -0.176
H -0.701 -0.344 1.542
H 2.513 0.590 0.467
C -2.217 -1.702 -0.944
C 0.201 1.218 -0.512

Frequencies (harmonic, cm-1): 66, 95, 148, 235, 276, 330, 334, 404, 449, 519, 543, 602, 651, 665, 739, 836, 965, 983, 1020, 1066, 1103, 1172, 1207, 1275, 1322, 1346, 1352, 1406, 1429, 1476, 1484, 2181, 3059, 3066, 3113, 3138, 3463, 3755, 3821
Zero-point energy: 73.0 kcal/mol
Entropy at 298.15 K (vibrations below 60 cm^-1 counted as 60): 378.3 J/(mol K)
Rotational constants (GHz): 3.136, 1.354, 1.176

C#CC[C@H](O)[C@H](O)P(C)C, C7H13O2P:

23
C7H13O2P
H -1.651 0.224 0.461
C 0.010 -1.072 0.200
H -1.699 2.627 -1.627
O -1.335 -0.103 -1.558
O -0.878 -2.181 0.133
H 2.779 -4.558 0.289
C 1.885 -2.568 -0.327
C 0.298 1.977 1.501
H 0.597 3.010 1.675
H 0.927 -1.325 -1.726
C 2.344 -3.631 0.010
H 1.940 -0.479 -0.564
H -2.126 2.642 0.095
H 1.082 1.335 1.901
H 0.331 -0.915 1.234
C -0.824 0.118 -0.254
C 1.239 -1.306 -0.681
C -1.324 2.815 -0.624
P 0.114 1.721 -0.312
H -0.632 1.786 2.040
H -1.004 3.854 -0.561
H -1.717 -0.988 -1.545
H -0.356 -2.983 0.240

Frequencies (harmonic, cm-1): 41, 69, 88, 123, 146, 179, 203, 213, 220, 268, 276, 338, 349, 374, 398, 412, 445, 548, 642, 660, 674, 689, 733, 773, 828, 860, 882, 928, 942, 968, 975, 1067, 1085, 1113, 1200, 1232, 1264, 1304, 1316, 1330, 1343, 1384, 1392, 1438, 1467, 1468, 1473, 1477, 1482, 2170, 2976, 3023, 3025, 3030, 3060, 3109, 3112, 3117, 3124, 3143, 3460, 3782, 3787
Zero-point energy: 118.7 kcal/mol
Entropy at 298.15 K (vibrations below 60 cm^-1 counted as 60): 466.1 J/(mol K)
Rotational constants (GHz): 2.085, 0.624, 0.558

C#CC[C@H](O)[C@H](O)c1ccc(F)cc1, C11H11FO2:

25
C11H11FO2
C 1.483 2.068 -1.914
H 0.763 -1.147 3.746
C -0.248 -1.149 -0.809
C -1.773 -0.221 0.977
O 1.039 -0.616 -2.685
H -2.486 0.026 0.205
H 0.443 1.534 -0.169
H 1.773 -0.418 -0.759
C -2.049 0.083 2.307
H -1.102 -1.061 -2.518
C 0.325 -1.193 1.629
H 1.244 -1.704 1.371
C 0.069 -0.891 2.960
F -1.379 0.038 4.557
H -2.968 0.571 2.597
H 0.133 -2.173 -0.886
H 1.598 0.043 -3.109
H 3.061 3.232 -3.052
C 0.493 1.249 -1.220
O -1.405 -1.007 -1.606
C 2.327 2.670 -2.531
C 0.859 -0.232 -1.331
H -0.494 1.408 -1.657
C -1.119 -0.254 3.271
C -0.585 -0.856 0.628

Frequencies (harmonic, cm-1): 40, 45, 75, 99, 131, 169, 208, 268, 314, 333, 341, 388, 401, 413, 422, 447, 473, 519, 558, 577, 641, 644, 663, 686, 733, 795, 833, 842, 861, 876, 945, 959, 978, 986, 1034, 1074, 1104, 1111, 1131, 1176, 1219, 1226, 1250, 1264, 1270, 1302, 1321, 1332, 1358, 1389, 1431, 1444, 1450, 1476, 1556, 1645, 1662, 2171, 3006, 3025, 3060, 3111, 3175, 3209, 3216, 3223, 3460, 3789, 3798
Zero-point energy: 123.1 kcal/mol
Entropy at 298.15 K (vibrations below 60 cm^-1 counted as 60): 475.7 J/(mol K)
Rotational constants (GHz): 1.289, 0.358, 0.324

C#CC[C@H](O)[C@@H](O)c1ccc(F)cc1, C11H11FO2:

25
C11H11FO2
F 3.700 2.283 1.824
O -2.517 -1.751 -0.188
C 0.329 0.998 1.868
H -0.453 0.755 2.573
H 0.900 1.086 -1.467
C -0.734 -1.518 -3.345
C 2.519 1.811 1.391
H -2.619 -1.734 -1.146
H 1.752 1.618 3.374
C 1.084 1.192 -0.405
C 0.088 0.843 0.504
C 2.313 1.677 0.031
C -0.164 -1.944 -0.774
C -0.438 -1.719 -2.193
H 0.827 -1.568 -0.521
C -1.213 -1.271 0.110
H -0.965 -1.350 -4.367
C -1.210 0.259 0.023
H -3.008 0.157 0.678
H -1.029 -1.546 1.150
H 3.093 1.955 -0.661
C 1.549 1.485 2.322
O -2.266 0.755 0.821
H -1.360 0.540 -1.027
H -0.177 -3.015 -0.573

Frequencies (harmonic, cm-1): 36, 41, 72, 97, 140, 185, 200, 282, 316, 326, 361, 383, 400, 413, 423, 430, 499, 538, 551, 573, 643, 647, 666, 685, 735, 801, 835, 844, 866, 871, 898, 961, 984, 996, 1034, 1090, 1105, 1113, 1121, 1175, 1214, 1229, 1261, 1266, 1267, 1304, 1320, 1341, 1364, 1396, 1426, 1431, 1456, 1474, 1554, 1645, 1661, 2170, 2999, 3062, 3079, 3109, 3176, 3203, 3216, 3218, 3459, 3768, 3780
Zero-point energy: 123.2 kcal/mol
Entropy at 298.15 K (vibrations below 60 cm^-1 counted as 60): 474.0 J/(mol K)
Rotational constants (GHz): 1.258, 0.399, 0.337